Calculated positions (nm) and forces (kJ/mol/nm, ±9), one bond to hydrogen stretched or pressed. Atoms in the order of the SMILES, hydrogens last

molecule                        bond    relaxed length (nm)  length (nm)  force on H, away from its neighbour (kJ/mol/nm)  energy above the relaxed shape (kJ/mol)
CC#C[C@@H]1C[C@@H]1/C=C/C(C)=O  C5–H17  0.1079               0.0948       6543                                             37.6

# CC#C[C@@H]1C[C@@H]1/C=C/C(C)=O

atom x y z Fx Fy Fz
C1 -0.0460 -0.0315 -0.3644 3 -25 -6
C2 0.0008 0.0515 -0.2538 12 26 25
C3 0.0396 0.1212 -0.1632 11 -30 -18
C4 0.0860 0.2030 -0.0542 -23 78 46
C5 0.2072 0.1612 0.0240 -2658 5524 1687
C6 0.0717 0.1533 0.0895 -39 73 22
C7 0.0111 0.0222 0.1138 9 21 7
C8 -0.0660 -0.0064 0.2195 17 -4 -8
C9 -0.1278 -0.1383 0.2430 -27 12 25
C10 -0.1033 -0.2496 0.1440 0 -6 -20
O11 -0.1976 -0.1561 0.3412 16 -2 -14
H12 -0.1048 -0.1154 -0.3277 -1 5 -1
H13 -0.1084 0.0265 -0.4320 -9 7 -4
H14 0.0380 -0.0711 -0.4212 0 -2 -4
H15 0.0713 0.3093 -0.0669 -10 -11 0
H16 0.2748 0.2384 0.0576 -70 45 9
H17 0.2477 0.0792 -0.0011 2776 -5667 -1730
H18 0.0487 0.2298 0.1623 -7 -15 -18
H19 0.0307 -0.0539 0.0392 2 -22 -12
H20 -0.0879 0.0683 0.2949 -3 -4 0
H21 0.0031 -0.2724 0.1379 5 -2 -5
H22 -0.1576 -0.3378 0.1764 -6 3 6
H23 -0.1366 -0.2203 0.0444 4 -5 12